**Reaction enthalpies from bond strengths (computed, isolated molecules, 298.15 K, bond dissociation enthalpies in kcal/mol, from a machine-learned potential, ±0.5 kcal/mol)**

CN1CCN(N(C)C)CC1 + O (water) -> CN(C)N1CCN(O)CC1 + C (methane)
Broken: N-C in CN1CCN(N(C)C)CC1 81.1, O-H in O (water) 118.6
Formed: N-O in CN(C)N1CCN(O)CC1 63.5, C-H in C (methane) 104.7
ΔH = 199.7 - 168.2 = 31.5 kcal/mol